Enthalpies of homolysis (calculated, gas phase, 298.15 K, some bonds left out, machine-learned potential, ±0.5 kcal/mol):

CS(=O)(=O)C1CCNCC1:

bond,radicals formed,enthalpy of homolysis (kcal/mol)
C-H,[CH2]S(=O)(=O)C1CCNCC1 + [H],104.4
C-H,CS(=O)(=O)C1[CH]CNCC1 + [H],100.8
C-H,CS(=O)(=O)[C]1CCNCC1 + [H],97.2
N-H,CS(=O)(=O)C1CC[N]CC1 + [H],96.4
C-H,CS(=O)(=O)C1C[CH]NCC1 + [H],92.0
C-S,C[S](=O)=O + [CH]1CCNCC1,72.4
C-S,[CH3] + O=[S](=O)C1CCNCC1,71.1

CC(=O)Nc1cc(C=O)ccc1C(N)=O:

bond,radicals formed,enthalpy of homolysis (kcal/mol)
C-N,CC([NH])=O + NC(=O)c1[c]cc(C=O)cc1,116.5
C-H,CC(=O)Nc1cc(C=O)[c]cc1C(N)=O + [H],115.9
C-H,CC(=O)Nc1[c]c(C=O)ccc1C(N)=O + [H],113.0
N-H,CC(=O)Nc1cc(C=O)ccc1C([NH])=O + [H],111.8
C-H,CC(=O)Nc1cc(C=O)c[c]c1C(N)=O + [H],109.8
C-C,CC(=O)Nc1[c]ccc(C=O)c1 + N[C]=O,104.2
N-H,CC(=O)[N]c1cc(C=O)ccc1C(N)=O + [H],102.4
C-N,CC(=O)Nc1cc(C=O)ccc1[C]=O + [NH2],99.5
C-C,CC(=O)Nc1c[c]ccc1C(N)=O + [CH]=O,98.6
C-H,[CH2]C(=O)Nc1cc(C=O)ccc1C(N)=O + [H],97.7
C-H,CC(=O)Nc1cc([C]=O)ccc1C(N)=O + [H],91.9
C-C,[CH3] + NC(=O)c1ccc(C=O)cc1N[C]=O,89.3
C-N,C[C]=O + [NH]c1cc(C=O)ccc1C(N)=O,84.7

CC(=O)Nc1cc(C)ccn1:

bond,radicals formed,enthalpy of homolysis (kcal/mol)
C-H,CC(=O)Nc1cc(C)[c]cn1 + [H],114.3
C-H,CC(=O)Nc1[c]c(C)ccn1 + [H],114.0
C-N,CC([NH])=O + Cc1c[c]ncc1,111.1
C-H,CC(=O)Nc1cc(C)c[c]n1 + [H],107.9
C-C,CC(=O)Nc1c[c]ccn1 + [CH3],103.9
N-H,CC(=O)[N]c1cc(C)ccn1 + [H],102.1
C-H,[CH2]C(=O)Nc1cc(C)ccn1 + [H],97.9
C-H,[CH2]c1ccnc(NC(C)=O)c1 + [H],91.0
C-C,[CH3] + Cc1ccnc(N[C]=O)c1,88.4
C-N,C[C]=O + Cc1ccnc([NH])c1,87.5

CC(C)CNC(=O)CC#N:

bond,radicals formed,enthalpy of homolysis (kcal/mol)
C-C,[CH2]C(=O)NCC(C)C + [C]#N,117.0
N-H,CC(C)C[N]C(=O)CC#N + [H],110.1
C-H,[CH2]C(C)CNC(=O)CC#N + [H],102.4
C-N,CC(C)C[NH] + N#CC[C]=O,101.4
C-N,[CH2]C(C)C + N#CCC([NH])=O,100.7
C-H,C[C](C)CNC(=O)CC#N + [H],97.8
C-H,CC(C)[CH]NC(=O)CC#N + [H],94.2
C-H,CC(C)CNC(=O)[CH]C#N + [H],91.6
C-C,[CH3] + C[CH]CNC(=O)CC#N,89.6
C-C,C[CH]C + [CH2]NC(=O)CC#N,82.9
C-C,CC(C)CN[C]=O + [CH2]C#N,80.7

CS(=O)(=O)C(N)C(=O)OCC(=O)O:

bond,radicals formed,enthalpy of homolysis (kcal/mol)
O-H,CS(=O)(=O)C(N)C(=O)OCC([O])=O + [H],112.6
C-O,CS(=O)(=O)C(N)C(=O)OC[C]=O + [OH],110.5
C-H,[CH2]S(=O)(=O)C(N)C(=O)OCC(=O)O + [H],105.3
N-H,CS(=O)(=O)C([NH])C(=O)OCC(=O)O + [H],104.5
C-O,CS(=O)(=O)C(N)[C]=O + [O]CC(=O)O,103.2
C-H,CS(=O)(=O)C(N)C(=O)O[CH]C(=O)O + [H],96.9
C-C,[CH2]OC(=O)C(N)S(C)(=O)=O + O=[C]O,91.0
C-N,CS(=O)(=O)[CH]C(=O)OCC(=O)O + [NH2],87.7
C-O,CS(=O)(=O)C(N)C([O])=O + [CH2]C(=O)O,86.3
C-C,CS(=O)(=O)[CH]N + O=[C]OCC(=O)O,83.2
C-H,CS(=O)(=O)[C](N)C(=O)OCC(=O)O + [H],81.4
C-S,C[S](=O)=O + N[CH]C(=O)OCC(=O)O,51.3

CCC(=NCCl)OC:

bond,radicals formed,enthalpy of homolysis (kcal/mol)
C-H,[CH2]CC(=NCCl)OC + [H],102.1
C-H,[CH2]OC(CC)=NCCl + [H],99.3
C-O,CC[C]=NCCl + C[O],98.0
C-C,[CH2]C + CO[C]=NCCl,95.3
C-H,C[CH]C(=NCCl)OC + [H],91.9
C-H,CCC(=N[CH]Cl)OC + [H],88.1
C-C,[CH3] + [CH2]C(=NCCl)OC,83.7
C-N,CCC(=[N])OC + [CH2]Cl,79.2
C-O,CCC([O])=NCCl + [CH3],75.3
C-Cl,[CH2]N=C(CC)OC + [Cl],74.6